# Computed geometry and vibrations (isolated molecules, Å, at the energy minimum)

## OC[C@H]1CC[C@@H](OC(F)(F)F)C[C@](/C=N/O)(Sc2ccco2)CC1, C15H20F3NO4S

Vibrational wavenumbers, cm⁻¹: 24, 26, 34, 46, 48, 57, 67, 85, 97, 108, 137, 148, 169, 186, 194, 219, 230, 242, 251, 276, 292, 303, 306, 348, 374, 390, 398, 407, 416, 450, 468, 488, 506, 526, 542, 568, 596, 610, 634, 651, 658, 673, 733, 762, 772, 818, 842, 846, 854, 892, 896, 898, 923, 925, 943, 956, 974, 984, 991, 1029, 1032, 1045, 1057, 1089, 1095, 1100, 1118, 1137, 1143, 1148, 1160, 1167, 1185, 1192, 1207, 1232, 1243, 1250, 1257, 1267, 1285, 1287, 1298, 1314, 1328, 1333, 1356, 1360, 1381, 1389, 1401, 1407, 1410, 1417, 1430, 1438, 1457, 1479, 1488, 1498, 1500, 1513, 1524, 1526, 1596, 1691, 2990, 3006, 3027, 3032, 3038, 3048, 3063, 3068, 3072, 3090, 3091, 3105, 3111, 3112, 3120, 3260, 3271, 3289, 3842, 3861
Zero-point energy: 9.485 eV
Entropy at 298.15 K (vibrations below 60 cm^-1 counted as 60): 683.4 J/(mol K)
Rotational constants (GHz): 0.245, 0.175, 0.121

44
C15H20F3NO4S
F 3.72 -0.60 -1.11
H 1.38 -1.35 -1.06
C -2.43 0.67 -0.18
F 2.89 -1.00 -3.04
C 3.56 -1.82 3.11
O -0.20 1.67 3.92
H -2.74 2.85 -1.86
C -0.45 -0.49 1.01
C 0.58 0.24 0.15
H 1.50 0.31 0.72
C -1.06 0.77 -2.39
H -3.93 2.65 -3.83
H 0.36 2.44 4.01
O 1.38 -1.88 3.62
H -0.81 -1.35 -1.99
C 0.91 -0.38 -1.20
N 0.09 1.23 2.62
H 4.63 -1.75 3.23
H 2.72 -1.62 5.17
H -4.22 1.91 -1.64
H 0.24 1.26 -0.00
H 0.29 -0.72 -3.17
O 1.92 0.53 -1.75
H -1.25 0.93 -3.45
S 0.06 -2.24 1.34
C 2.64 -1.75 4.11
H -0.51 1.65 -2.05
C 1.50 -2.03 2.26
H 3.20 -2.10 0.91
O -3.43 1.87 -3.55
C -0.58 0.18 2.35
C 2.82 -2.01 1.91
H -3.46 0.78 0.15
C -3.25 1.93 -2.15
C 3.06 -0.03 -2.13
C -2.43 0.73 -1.71
C -0.20 -0.49 -2.23
F 3.85 0.90 -2.65
H -1.26 -0.25 3.08
C -1.86 -0.62 0.42
H -2.96 -0.16 -2.08
H -2.51 -0.96 1.23
H -1.88 -1.42 -0.32
H -1.89 1.54 0.22

## O=C=C(CC1CCC1)[C@H]1CO1, C9H12O2

Vibrational wavenumbers, cm⁻¹: 32, 53, 71, 95, 131, 151, 211, 258, 343, 400, 447, 484, 550, 632, 684, 748, 769, 798, 819, 874, 910, 923, 938, 968, 985, 1011, 1059, 1093, 1113, 1138, 1162, 1167, 1200, 1210, 1225, 1257, 1261, 1268, 1277, 1286, 1296, 1334, 1394, 1425, 1433, 1480, 1484, 1491, 1518, 1532, 2177, 3014, 3044, 3049, 3058, 3070, 3076, 3109, 3113, 3121, 3127, 3134, 3204
Zero-point energy: 5.250 eV
Entropy at 298.15 K (vibrations below 60 cm^-1 counted as 60): 438.6 J/(mol K)
Rotational constants (GHz): 1.682, 0.704, 0.593

23
C9H12O2
H -0.96 1.26 -1.48
C -1.40 0.62 0.50
C -0.83 1.71 1.32
C -0.87 0.35 -0.88
H -0.85 2.62 3.33
O -3.21 -0.77 1.48
H -1.26 0.83 3.29
H -0.78 2.68 0.83
H -1.48 -0.42 -1.37
H 2.94 -1.33 -1.01
H 1.22 -1.52 0.80
H 2.06 -2.67 -1.78
C 0.90 -1.49 -0.23
H 0.06 -2.18 -0.37
C 1.96 -1.68 -1.34
H 1.83 0.11 -2.73
O 0.37 1.42 2.07
H 0.48 -1.04 -2.82
H 1.20 0.65 -0.38
C -2.36 -0.12 1.03
C -0.83 1.69 2.78
C 1.23 -0.60 -2.17
C 0.58 -0.11 -0.85

## C=C(C)CSCC(C)(C)C, C9H18S

Vibrational wavenumbers, cm⁻¹: 33, 57, 68, 125, 166, 178, 217, 235, 260, 282, 304, 321, 346, 384, 393, 402, 418, 468, 510, 672, 725, 773, 790, 833, 843, 913, 921, 934, 953, 956, 962, 996, 1031, 1048, 1052, 1070, 1163, 1192, 1225, 1260, 1289, 1313, 1320, 1325, 1397, 1400, 1412, 1424, 1446, 1462, 1469, 1485, 1488, 1492, 1496, 1505, 1511, 1513, 1526, 1698, 3021, 3022, 3026, 3033, 3036, 3054, 3088, 3095, 3098, 3099, 3100, 3104, 3109, 3112, 3118, 3133, 3139, 3228
Zero-point energy: 6.823 eV
Entropy at 298.15 K (vibrations below 60 cm^-1 counted as 60): 467.6 J/(mol K)
Rotational constants (GHz): 1.912, 0.636, 0.570

28
C9H18S
C -0.30 0.66 -2.52
C -0.05 -1.85 1.07
H -0.69 0.72 0.12
H 2.26 -0.70 2.03
H -2.01 -0.19 1.98
H 0.83 -2.10 0.47
H 0.82 1.66 -4.04
H 0.31 -1.21 -1.65
S 1.60 0.48 -0.50
C 0.19 1.91 -3.18
C 0.24 0.63 0.69
H 1.55 -0.43 -2.65
H -0.64 2.52 -3.52
C 0.12 -0.49 1.74
C 1.37 -0.51 2.62
H 0.80 2.49 -2.49
H -1.92 -0.57 -1.96
H 1.29 -1.30 3.37
H -0.93 -1.86 0.42
H 0.39 1.58 1.21
H -2.36 0.99 -2.85
C 0.74 -0.25 -1.93
C -1.59 0.35 -2.43
H -0.18 -2.63 1.82
H -1.02 0.79 3.07
H -1.22 -0.94 3.37
C -1.10 -0.19 2.59
H 1.49 0.44 3.14

## CC(=O)/C=C/C=C\[N+](=O)[O-], C6H7NO3

Vibrational wavenumbers, cm⁻¹: 31, 43, 86, 140, 148, 166, 226, 310, 355, 383, 515, 538, 564, 631, 698, 785, 828, 849, 882, 936, 982, 1012, 1030, 1049, 1127, 1232, 1281, 1292, 1319, 1377, 1402, 1410, 1478, 1488, 1580, 1641, 1688, 1735, 3050, 3120, 3165, 3169, 3172, 3246, 3258
Zero-point energy: 3.436 eV
Entropy at 298.15 K (vibrations below 60 cm^-1 counted as 60): 422.3 J/(mol K)
Rotational constants (GHz): 3.946, 0.524, 0.464

17
C6H7NO3
H -1.13 -2.08 0.07
C -0.34 -0.11 1.67
O 0.99 2.82 3.10
C 0.24 -0.41 -2.71
H 0.24 -0.72 -3.75
H -0.17 0.82 3.58
O -0.91 -2.48 -2.41
H 0.36 0.59 -0.27
N 0.74 2.07 2.16
C -0.46 -1.47 -1.90
O 1.05 2.28 1.00
H -0.87 -0.93 2.13
H -0.27 0.54 -2.61
C -0.15 -0.21 0.23
C 0.03 0.86 2.52
C -0.61 -1.28 -0.44
H 1.26 -0.28 -2.36